Bond dissociation enthalpies, computed (isolated molecules, 298.15 K, ±2 kJ/mol):

CCC1CCN(C(=O)O)CC1

{"bond": "C-C", "radicals_formed": "methyl radical, [CH3] + [CH2]C1CCN(C(=O)O)CC1", "bond_dissociation_enthalpy_kj_per_mol": 375.2}
{"bond": "C-C", "radicals_formed": "ethyl radical, [CH2]C + O=C(O)N1CC[CH]CC1", "bond_dissociation_enthalpy_kj_per_mol": 368.2}
{"bond": "C-N", "radicals_formed": "CCC1CC[N]CC1 + O=[C]O", "bond_dissociation_enthalpy_kj_per_mol": 408.7}
{"bond": "C-O", "radicals_formed": "CCC1CCN([C]=O)CC1 + hydroxyl radical, [OH]", "bond_dissociation_enthalpy_kj_per_mol": 449.7}
{"bond": "C-H", "radicals_formed": "[CH2]CC1CCN(C(=O)O)CC1 + hydrogen atom, [H]", "bond_dissociation_enthalpy_kj_per_mol": 422.6}
{"bond": "C-H", "radicals_formed": "C[CH]C1CCN(C(=O)O)CC1 + hydrogen atom, [H]", "bond_dissociation_enthalpy_kj_per_mol": 413.3}
{"bond": "C-H", "radicals_formed": "CC[C]1CCN(C(=O)O)CC1 + hydrogen atom, [H]", "bond_dissociation_enthalpy_kj_per_mol": 408.1}
{"bond": "C-H", "radicals_formed": "CCC1[CH]CN(C(=O)O)CC1 + hydrogen atom, [H]", "bond_dissociation_enthalpy_kj_per_mol": 421.1}
{"bond": "C-H", "radicals_formed": "CCC1C[CH]N(C(=O)O)CC1 + hydrogen atom, [H]", "bond_dissociation_enthalpy_kj_per_mol": 391.4}
{"bond": "O-H", "radicals_formed": "CCC1CCN(C([O])=O)CC1 + hydrogen atom, [H]", "bond_dissociation_enthalpy_kj_per_mol": 450.1}

C=CC=Cc1ccncc1

{"bond": "C-C", "radicals_formed": "vinyl radical, [CH]=C + [CH]=Cc1ccncc1", "bond_dissociation_enthalpy_kj_per_mol": 489.0}
{"bond": "C-C", "radicals_formed": "[CH]=CC=C + [c]1ccncc1", "bond_dissociation_enthalpy_kj_per_mol": 491.8}
{"bond": "C-H", "radicals_formed": "[CH]=CC=Cc1ccncc1 + hydrogen atom, [H]", "bond_dissociation_enthalpy_kj_per_mol": 468.2}
{"bond": "C-H", "radicals_formed": "C=[C]C=Cc1ccncc1 + hydrogen atom, [H]", "bond_dissociation_enthalpy_kj_per_mol": 406.2}
{"bond": "C-H", "radicals_formed": "C=C[C]=Cc1ccncc1 + hydrogen atom, [H]", "bond_dissociation_enthalpy_kj_per_mol": 428.1}
{"bond": "C-H", "radicals_formed": "C=CC=[C]c1ccncc1 + hydrogen atom, [H]", "bond_dissociation_enthalpy_kj_per_mol": 443.6}
{"bond": "C-H", "radicals_formed": "C=CC=Cc1[c]cncc1 + hydrogen atom, [H]", "bond_dissociation_enthalpy_kj_per_mol": 471.0}
{"bond": "C-H", "radicals_formed": "C=CC=Cc1c[c]ncc1 + hydrogen atom, [H]", "bond_dissociation_enthalpy_kj_per_mol": 449.0}